Calculated conformers (isolated molecules, atoms numbered as in the SMILES, hydrogens last, from a machine-learned potential, ±0.004 eV)

C=C[C@H](C=O)O/C=C/C#N

conformer: shape, energy above the lowest (eV)
1: C1-C2-C3-C4 111°; C2-C3-C4-O5 76°; C2-C3-O6-C7 -82°; C3-O6-C7-C8 6°, 0.000
2: C1-C2-C3-C4 -108°; C2-C3-C4-O5 98°; C2-C3-O6-C7 -171°; C3-O6-C7-C8 0°, 0.019
3: C1-C2-C3-C4 -29°; C2-C3-C4-O5 91°; C2-C3-O6-C7 -170°; C3-O6-C7-C8 0°, 0.027
4: C1-C2-C3-C4 -99°; C2-C3-C4-O5 78°; C2-C3-O6-C7 -75°; C3-O6-C7-C8 2°, 0.029

C=C[C@H](C=O)O/C=C\COC

1: C1-C2-C3-C4 113°; C2-C3-C4-O5 75°; C2-C3-O6-C7 -79°; C3-O6-C7-C8 171°; C7-C8-C9-O10 -126°, 0.000
2: C1-C2-C3-C4 115°; C2-C3-C4-O5 74°; C2-C3-O6-C7 -79°; C3-O6-C7-C8 -173°; C7-C8-C9-O10 135°, 0.027
3: C1-C2-C3-C4 -120°; C2-C3-C4-O5 34°; C2-C3-O6-C7 -72°; C3-O6-C7-C8 155°; C7-C8-C9-O10 -114°, 0.051
4: C1-C2-C3-C4 -112°; C2-C3-C4-O5 75°; C2-C3-O6-C7 -68°; C3-O6-C7-C8 166°; C7-C8-C9-O10 -131°, 0.067
5: C1-C2-C3-C4 -106°; C2-C3-C4-O5 105°; C2-C3-O6-C7 -174°; C3-O6-C7-C8 -164°; C7-C8-C9-O10 -115°, 0.069

C=C[C@H](C=O)O/C=C/NC(C)=O

1: C1-C2-C3-C4 116°; C2-C3-C4-O5 79°; C2-C3-O6-C7 -171°; C3-O6-C7-C8 1°; C7-C8-N9-C10 -180°, 0.000
2: C1-C2-C3-C4 114°; C2-C3-C4-O5 89°; C2-C3-O6-C7 -174°; C3-O6-C7-C8 1°; C7-C8-N9-C10 -2°, 0.004
3: C1-C2-C3-C4 -106°; C2-C3-C4-O5 82°; C2-C3-O6-C7 -75°; C3-O6-C7-C8 2°; C7-C8-N9-C10 -176°, 0.033
4: C1-C2-C3-C4 -103°; C2-C3-C4-O5 -109°; C2-C3-O6-C7 -167°; C3-O6-C7-C8 0°; C7-C8-N9-C10 -179°, 0.060
5: C1-C2-C3-C4 -100°; C2-C3-C4-O5 -117°; C2-C3-O6-C7 -173°; C3-O6-C7-C8 129°; C7-C8-N9-C10 175°, 0.089

C=C[C@H](C=O)O/C=C/P(C)C

1: C1-C2-C3-C4 115°; C2-C3-C4-O5 84°; C2-C3-O6-C7 -173°; C3-O6-C7-C8 1°; C7-C8-P9-C10 128°, 0.000
2: C1-C2-C3-C4 116°; C2-C3-C4-O5 70°; C2-C3-O6-C7 -83°; C3-O6-C7-C8 7°; C7-C8-P9-C10 130°, 0.036
3: C1-C2-C3-C4 -104°; C2-C3-C4-O5 92°; C2-C3-O6-C7 -174°; C3-O6-C7-C8 2°; C7-C8-P9-C10 129°, 0.042
4: C1-C2-C3-C4 145°; C2-C3-C4-O5 31°; C2-C3-O6-C7 73°; C3-O6-C7-C8 -6°; C7-C8-P9-C10 130°, 0.095

C=C[C@H](C=O)O/C=C\P(C)C

1: C1-C2-C3-C4 116°; C2-C3-C4-O5 71°; C2-C3-O6-C7 -80°; C3-O6-C7-C8 178°; C7-C8-P9-C10 -165°, 0.000
2: C1-C2-C3-C4 117°; C2-C3-C4-O5 86°; C2-C3-O6-C7 -170°; C3-O6-C7-C8 -167°; C7-C8-P9-C10 164°, 0.012
3: C1-C2-C3-C4 -108°; C2-C3-C4-O5 103°; C2-C3-O6-C7 -172°; C3-O6-C7-C8 -158°; C7-C8-P9-C10 -169°, 0.056
4: C1-C2-C3-C4 -118°; C2-C3-C4-O5 42°; C2-C3-O6-C7 -69°; C3-O6-C7-C8 161°; C7-C8-P9-C10 71°, 0.058
5: C1-C2-C3-C4 115°; C2-C3-C4-O5 86°; C2-C3-O6-C7 -172°; C3-O6-C7-C8 -168°; C7-C8-P9-C10 -54°, 0.066

C=C[C@H](C=O)O/C=C/SC

1: C1-C2-C3-C4 114°; C2-C3-C4-O5 70°; C2-C3-O6-C7 -83°; C3-O6-C7-C8 7°; C7-C8-S9-C10 -119°, 0.000
2: C1-C2-C3-C4 115°; C2-C3-C4-O5 72°; C2-C3-O6-C7 -79°; C3-O6-C7-C8 169°; C7-C8-S9-C10 119°, 0.042
3: C1-C2-C3-C4 -97°; C2-C3-C4-O5 76°; C2-C3-O6-C7 -75°; C3-O6-C7-C8 2°; C7-C8-S9-C10 116°, 0.048
4: C1-C2-C3-C4 116°; C2-C3-C4-O5 86°; C2-C3-O6-C7 -168°; C3-O6-C7-C8 -158°; C7-C8-S9-C10 -123°, 0.057
5: C1-C2-C3-C4 -96°; C2-C3-C4-O5 -120°; C2-C3-O6-C7 -76°; C3-O6-C7-C8 0°; C7-C8-S9-C10 -120°, 0.084